Calculated proton affinities of O=[N+]([O-])CNS(=O)(=O)CS (isolated molecules, 298.15 K, ±0.02 eV)

| ion formed | atom | proton affinity (eV) |
| --- | --- | --- |
| O=[N+]([O-])CNS(=O)(=[OH+])CS | O | 8.151 |
| O=[N+]([O-])CNS(=O)(=O)C[SH2+] | S | 7.925 |